Conformers (computed, isolated molecules, atoms numbered as in the SMILES, hydrogens last, from a machine-learned potential, ±0.4 kJ/mol)

**N#Cc1ccc([C@H]2CC[C@@H](C(F)F)C2=O)cc1**

conformer	shape	relative energy (kJ/mol)
1	C5-C6-C7-C8 -66°; C9-C10-C11-F12 52°	0.00
2	C5-C6-C7-C8 -9°; C9-C10-C11-F12 53°	3.66
3	C5-C6-C7-C8 -66°; C9-C10-C11-F12 63°	10.35
4	C5-C6-C7-C8 173°; C9-C10-C11-F12 -166°	11.86
5	C5-C6-C7-C8 0°; C9-C10-C11-F12 -179°	14.72

**N#Cc1ccc([C@H]2CC[C@@H](C3CCC3)C2=O)cc1**

conformer	shape	relative energy (kJ/mol)
1	C5-C6-C7-C8 -72°; C9-C10-C11-C12 -176°	0.00
2	C5-C6-C7-C8 -179°; C9-C10-C11-C12 58°	0.10
3	C5-C6-C7-C8 180°; C9-C10-C11-C12 70°	0.72
4	C5-C6-C7-C8 -2°; C9-C10-C11-C12 180°	0.90
5	C5-C6-C7-C8 172°; C9-C10-C11-C12 -66°	1.22

**N#Cc1ccc([C@H]2CC[C@@H](CF)C2=O)cc1**

conformer	shape	relative energy (kJ/mol)
1	C5-C6-C7-C8 -66°; C9-C10-C11-F12 55°	0.00
2	C5-C6-C7-C8 173°; C9-C10-C11-F12 54°	3.80
3	C5-C6-C7-C8 -95°; C9-C10-C11-F12 54°	3.92
4	C5-C6-C7-C8 -68°; C9-C10-C11-F12 -66°	5.64
5	C5-C6-C7-C8 -107°; C9-C10-C11-F12 -65°	9.19